Electron affinities of radicals (calculated, isolated molecules, 298.15 K, ±0.03 eV)

{"radical": "[CH2]C(=O)Oc1ccc2c(C(=O)OC)c[nH]c2c1", "anion": "[CH2-]C(=O)Oc1ccc2c(C(=O)OC)c[nH]c2c1", "electron_affinity_ev": 2.273}
{"radical": "COC(=O)c1c[nH]c2cc([S])ccc12", "anion": "COC(=O)c1c[nH]c2cc([S-])ccc12", "electron_affinity_ev": 2.369}
{"radical": "COC(=O)c1ccc2c(c1)[N]C=C2Br", "anion": "COC(=O)c1ccc2c(Br)c[n-]c2c1", "electron_affinity_ev": 3.026}
{"radical": "COC(=O)C1=C[N]c2cc(SC)ccc21", "anion": "COC(=O)c1c[n-]c2cc(SC)ccc12", "electron_affinity_ev": 3.073}
{"radical": "COC(=O)C1=C[N]c2cc(S)ccc21", "anion": "COC(=O)c1c[n-]c2cc(S)ccc12", "electron_affinity_ev": 3.131}
{"radical": "COC(=O)C1=C[N]c2cc(OC(C)=O)ccc21", "anion": "COC(=O)c1c[n-]c2cc(OC(C)=O)ccc12", "electron_affinity_ev": 3.221}
{"radical": "COC(=O)C1=C[N]c2cc(C(=O)OC)ccc21", "anion": "COC(=O)c1ccc2c(C(=O)OC)c[n-]c2c1", "electron_affinity_ev": 3.358}
{"radical": "COC(=O)C1=C[N]c2cc([N+](=O)[O-])ccc21", "anion": "COC(=O)c1c[n-]c2cc([N+](=O)[O-])ccc12", "electron_affinity_ev": 3.705}